# Heats of reaction, calculated (isolated molecules, 298.15 K, ±3 kJ/mol)

{"reaction": "COC1CCCCC1S(C)(=O)=O + ClCl → COC1CCCCC1(Cl)S(C)(=O)=O + Cl", "delta_h_kj_per_mol": -115.4, "delta_g_kj_per_mol": -110.6, "log10_k": 19.4}